# Deprotonation enthalpy by substituent (calculated, isolated molecules, 298.15 K, machine-learned potential, ±0.02 eV)

substituent: molecule; product; deprotonation enthalpy (eV)
- methylthio: CSCC(=O)OC(=O)CP(C)C; CSCC(=O)OC(=O)[CH-]P(C)C; 14.927
- propynyl: CC#CCC(=O)OC(=O)CP(C)C; CC#CCC(=O)OC(=O)[CH-]P(C)C; 14.779
- cyano: CP(C)CC(=O)OC(=O)CC#N; CP(C)[CH-]C(=O)OC(=O)CC#N; 14.650
- H: CC(=O)OC(=O)CP(C)C; CC(=O)OC(=O)[CH-]P(C)C; 14.894
- silyl: CP(C)CC(=O)OC(=O)C[SiH3]; CP(C)[CH-]C(=O)OC(=O)C[SiH3]; 14.745
- amino: CP(C)CC(=O)OC(=O)CN; CP(C)[CH-]C(=O)OC(=O)CN; 14.837
- cyclobutyl: CP(C)CC(=O)OC(=O)CC1CCC1; CP(C)[CH-]C(=O)OC(=O)CC1CCC1; 15.025